Calculated tautomers (gas phase, 298.15 K, from a machine-learned potential, ±1.7 kJ/mol):

| tautomer A | tautomer B | ΔH (A to B) (kJ/mol) | ΔG (A to B) (kJ/mol) | B at equilibrium (%) |
| --- | --- | --- | --- | --- |
| COC(O)=C(O)OCCl | COC(O)C(=O)OCCl | -120 | -119 | >99 |
| COC(=O)C(O)OCCl | COC(O)C(=O)OCCl | 17 | 17 | <1 |
| COC(=O)C(O)OCF | COC(O)C(=O)OCF | 17 | 16 | <1 |
| COC(O)=C(O)OCF | COC(O)C(=O)OCF | -111 | -109 | >99 |
| COC(O)=C(O)OCN | COC(O)C(=O)OCN | -121 | -121 | >99 |
| COC(=O)C(O)OCN | COC(O)C(=O)OCN | 1 | 1 | 35 |